Conformers (computed, gas phase, atoms numbered as in the SMILES, hydrogens last, from a machine-learned potential, ±0.4 kJ/mol)

CO[C@@H]1CCC(=O)[C@@H]([N+](=O)[O-])C1:

| conformer | shape | energy above the lowest (kJ/mol) |
| --- | --- | --- |
| 1 | C1-O2-C3-C4 -71°; C6-C8-N9-O10 -89° | 0.0 |
| 2 | C1-O2-C3-C4 -165°; C6-C8-N9-O10 -89° | 0.5 |
| 3 | C1-O2-C3-C4 -163°; C6-C8-N9-O10 -19° | 6.9 |
| 4 | C1-O2-C3-C4 -75°; C6-C8-N9-O10 -19° | 7.7 |

CO[C@@H]1CCC(=O)[C@H]([N+](=O)[O-])C1:

| conformer | shape | energy above the lowest (kJ/mol) |
| --- | --- | --- |
| 1 | C1-O2-C3-C4 -67°; C6-C8-N9-O10 -178° | 0.0 |
| 2 | C1-O2-C3-C4 -164°; C6-C8-N9-O10 -89° | 3.4 |
| 3 | C1-O2-C3-C4 -74°; C6-C8-N9-O10 92° | 3.8 |
| 4 | C1-O2-C3-C4 -173°; C6-C8-N9-O10 96° | 13.9 |
| 5 | C1-O2-C3-C4 -67°; C6-C8-N9-O10 -47° | 19.8 |